Computed conformers (gas phase, atoms numbered as in the SMILES, hydrogens last, ±0.4 kJ/mol):

**O=C(Nc1ncc2nonc2n1)N[C@H]1C[C@H](CB(O)O)SCS1**

conformer: shape | energy above the lowest (kJ/mol)
1: O1-C2-N3-C4 -177°; C2-N3-C4-N5 179°; O1-C2-N13-C14 7°; C2-N13-C14-C15 -66°; C15-C16-C17-B18 174°; hydrogen bond N13-H···N12 1.93 Å | 0.00
2: O1-C2-N3-C4 177°; C2-N3-C4-N5 -3°; O1-C2-N13-C14 -10°; C2-N13-C14-C15 154°; C15-C16-C17-B18 173°; hydrogen bond N13-H···N5 1.97 Å | 13.61
3: O1-C2-N3-C4 177°; C2-N3-C4-N5 1°; O1-C2-N13-C14 -4°; C2-N13-C14-C15 84°; C15-C16-C17-B18 62°; hydrogen bond N13-H···N5 1.98 Å | 15.05
4: O1-C2-N3-C4 13°; C2-N3-C4-N5 38°; O1-C2-N13-C14 -3°; C2-N13-C14-C15 72°; C15-C16-C17-B18 68°; N13 on C14 axial; C17 on C16 equatorial | 32.87
5: O1-C2-N3-C4 -128°; C2-N3-C4-N5 159°; O1-C2-N13-C14 -149°; C2-N13-C14-C15 68°; C15-C16-C17-B18 -65° | 33.15

**O=C(Nc1ncc2nonc2n1)N[C@H]1C[C@@H](CB(O)O)SCS1**

1: O1-C2-N3-C4 177°; C2-N3-C4-N5 -177°; O1-C2-N13-C14 -7°; C2-N13-C14-C15 140°; C15-C16-C17-B18 -167°; N13 on C14 equatorial; C17 on C16 equatorial; hydrogen bond N13-H···N12 1.94 Å | 0.00
2: O1-C2-N3-C4 174°; C2-N3-C4-N5 4°; O1-C2-N13-C14 -8°; C2-N13-C14-C15 137°; C15-C16-C17-B18 -169°; N13 on C14 equatorial; C17 on C16 equatorial; hydrogen bond N13-H···N5 1.96 Å | 13.61
3: O1-C2-N3-C4 -174°; C2-N3-C4-N5 177°; O1-C2-N13-C14 8°; C2-N13-C14-C15 -53°; C15-C16-C17-B18 59°; N13 on C14 equatorial; C17 on C16 equatorial; hydrogen bond N13-H···N12 1.91 Å | 24.16
4: O1-C2-N3-C4 175°; C2-N3-C4-N5 4°; O1-C2-N13-C14 -8°; C2-N13-C14-C15 133°; C15-C16-C17-B18 -173°; N13 on C14 equatorial; C17 on C16 equatorial; hydrogen bond N13-H···N5 1.96 Å | 31.51
5: O1-C2-N3-C4 13°; C2-N3-C4-N5 -161°; O1-C2-N13-C14 -170°; C2-N13-C14-C15 155°; C15-C16-C17-B18 -69°; N13 on C14 equatorial; C17 on C16 equatorial | 45.65

**O=C(Nc1ncc[nH]1)[C@]1(S)CCc2ccncc21**

1: O1-C2-N3-C4 1°; C2-N3-C4-N5 -179°; O1-C2-C9-S10 160°; C2-C9-S10-H23 -66°; hydrogen bond N8-H···O1 2.06 Å | 0.00
2: O1-C2-N3-C4 -1°; C2-N3-C4-N5 -178°; O1-C2-C9-S10 -178°; C2-C9-S10-H23 83°; hydrogen bond N8-H···O1 2.05 Å | 0.87
3: O1-C2-N3-C4 3°; C2-N3-C4-N5 179°; O1-C2-C9-S10 151°; C2-C9-S10-H23 -59°; hydrogen bond N8-H···O1 2.06 Å | 1.35
4: O1-C2-N3-C4 -1°; C2-N3-C4-N5 180°; O1-C2-C9-S10 69°; C2-C9-S10-H23 -47°; hydrogen bond N8-H···O1 2.05 Å | 1.80
5: O1-C2-N3-C4 -2°; C2-N3-C4-N5 179°; O1-C2-C9-S10 84°; C2-C9-S10-H23 54°; hydrogen bond N8-H···O1 2.06 Å | 8.68

**O=C(Nc1ncc[nH]1)[C@H]1CC[C@H](Br)C1**

1: O1-C2-N3-C4 1°; C2-N3-C4-N5 180°; O1-C2-C9-C10 -68°; hydrogen bond N8-H···O1 2.05 Å | 0.00
2: O1-C2-N3-C4 -1°; C2-N3-C4-N5 -180°; O1-C2-C9-C10 -47°; hydrogen bond N8-H···O1 2.06 Å | 5.21
3: O1-C2-N3-C4 -1°; C2-N3-C4-N5 -179°; O1-C2-C9-C10 -43°; hydrogen bond N8-H···O1 2.06 Å | 5.30
4: O1-C2-N3-C4 179°; C2-N3-C4-N5 2°; O1-C2-C9-C10 -101° | 35.52

**O=C(Nc1ncc[nH]1)[C@H]1CC[C@@H](Br)C1**

1: O1-C2-N3-C4 1°; C2-N3-C4-N5 179°; O1-C2-C9-C10 113°; hydrogen bond N8-H···O1 2.04 Å | 0.00
2: O1-C2-N3-C4 0°; C2-N3-C4-N5 180°; O1-C2-C9-C10 -68°; hydrogen bond N8-H···O1 2.05 Å | 3.54
3: O1-C2-N3-C4 1°; C2-N3-C4-N5 -180°; O1-C2-C9-C10 -145°; hydrogen bond N8-H···O1 2.05 Å | 3.69
4: O1-C2-N3-C4 -2°; C2-N3-C4-N5 180°; O1-C2-C9-C10 4°; hydrogen bond N8-H···O1 2.06 Å | 6.09
5: O1-C2-N3-C4 -1°; C2-N3-C4-N5 -179°; O1-C2-C9-C10 128°; hydrogen bond N8-H···O1 2.06 Å | 11.10

**O=C(Nc1ncc[nH]1)N[C@H]1COC[C@H]2CCS[C@@H]21**

1: O1-C2-N3-C4 -2°; C2-N3-C4-N5 -177°; O1-C2-N9-C10 -11°; C2-N9-C10-C11 81°; N9 on C10 equatorial; C15 on C14 equatorial; S17 on C18 equatorial; hydrogen bond N8-H···O1 2.06 Å | 0.00
2: O1-C2-N3-C4 4°; C2-N3-C4-N5 176°; O1-C2-N9-C10 13°; C2-N9-C10-C11 -68°; N9 on C10 equatorial; C15 on C14 equatorial; S17 on C18 equatorial; hydrogen bond N8-H···O1 2.05 Å | 3.02
3: O1-C2-N3-C4 -174°; C2-N3-C4-N5 -7°; O1-C2-N9-C10 6°; C2-N9-C10-C11 -67°; N9 on C10 equatorial; C15 on C14 equatorial; S17 on C18 equatorial; hydrogen bond N9-H···N5 1.92 Å | 6.43
4: O1-C2-N3-C4 -179°; C2-N3-C4-N5 -1°; O1-C2-N9-C10 5°; C2-N9-C10-C11 -66°; N9 on C10 equatorial; C15 on C14 equatorial; S17 on C18 equatorial; hydrogen bond N9-H···N5 1.92 Å | 6.44